Computed enthalpies of isomers of C18H29N5S (gas phase, 298.15 K, ±1.4 kJ/mol)

isomer: relative enthalpy (kJ/mol)
c1ncc2c(n1)SCN[C@H](NC[C@@]13CCCCC[C@@H]1CCNC3)C2: 10.3
c1ncc2c(n1)SCN[C@H](NC[C@]13CCCCC[C@H]1CCNC3)C2: 3.0
c1ncc2c(n1)SCN[C@H](NC[C@]13CCCCC[C@@H]1CCNC3)C2: 2.3
c1ncc2c(n1)SCN[C@H](NC[C@@]13CCCCC[C@H]1CCNC3)C2: 0.0